Bonds broken and formed (calculated, isolated molecules, 298.15 K, bond dissociation enthalpies in kJ/mol, ±1.9 kJ/mol):

CN(C)CC(N)O + hydrogen chloride, Cl -> CN(C)CCl + NCO; broken C-C in CN(C)CC(N)O 338.7, Cl-H in hydrogen chloride, Cl 431.1; formed C-Cl in CN(C)CCl 342.6, C-H in NCO 395.9; ΔH 769.8 - 738.5 = 31.3 kJ/mol

COC(=N)CN(C)C + hydrogen, [H][H] -> COC=N + trimethylamine, CN(C)C; broken C-C in COC(=N)CN(C)C 364.3, H-H in hydrogen, [H][H] 435.4; formed C-H in COC=N 424.7, C-H in trimethylamine, CN(C)C 386.8; ΔH 799.7 - 811.5 = -11.8 kJ/mol

CC(=O)N1CCN(C(N)=O)CC1 + hydrogen peroxide, OO -> acetic acid, CC(=O)O + NC(=O)N1CCN(O)CC1; broken C-N in CC(=O)N1CCN(C(N)=O)CC1 379.1, O-O in hydrogen peroxide, OO 209.5; formed C-O in acetic acid, CC(=O)O 457.5, N-O in NC(=O)N1CCN(O)CC1 262.3; ΔH 588.6 - 719.8 = -131.2 kJ/mol